## Enthalpies of isomers of C18H17NO2S2, computed (isolated molecules, 298.15 K, ±1.4 kJ/mol)

isomer,relative enthalpy (kJ/mol)
O[C@@H](c1cc2ccccc2s1)c1ncccc1S[C@@H]1CCCO1,0.1
O[C@@H](c1cc2ccccc2s1)c1ncccc1S[C@H]1CCCO1,0.0